Conformers (computed, gas phase, atoms numbered as in the SMILES, hydrogens last, ±0.4 kJ/mol)

**O=C(Nc1nn[nH]n1)c1ccccc1**

| conformer | shape | relative energy (kJ/mol) |
| --- | --- | --- |
| 1 | O1-C2-N3-C4 -1°; C2-N3-C4-N5 -166°; O1-C2-C9-C10 -157° | 0.0 |
| 2 | O1-C2-N3-C4 -3°; C2-N3-C4-N5 46°; O1-C2-C9-C10 -158° | 7.0 |
| 3 | O1-C2-N3-C4 -152°; C2-N3-C4-N5 -164°; O1-C2-C9-C10 -140° | 7.6 |
| 4 | O1-C2-N3-C4 152°; C2-N3-C4-N5 -24°; O1-C2-C9-C10 -35° | 9.2 |

**O=C(Nc1nn[nH]n1)c1cnc(Cl)nn1**

| conformer | shape | relative energy (kJ/mol) |
| --- | --- | --- |
| 1 | O1-C2-N3-C4 0°; C2-N3-C4-N5 179°; O1-C2-C9-C10 0° | 0.0 |
| 2 | O1-C2-N3-C4 0°; C2-N3-C4-N5 -2°; O1-C2-C9-C10 0° | 6.5 |
| 3 | O1-C2-N3-C4 -160°; C2-N3-C4-N5 33°; O1-C2-C9-C10 32° | 19.8 |
| 4 | O1-C2-N3-C4 -162°; C2-N3-C4-N5 -156°; O1-C2-C9-C10 34° | 21.1 |

**O=C(Nc1nn[nH]n1)c1nccnc1O/C=N/c1nccnn1**

| conformer | shape | relative energy (kJ/mol) |
| --- | --- | --- |
| 1 | O1-C2-N3-C4 0°; C2-N3-C4-N5 175°; O1-C2-C9-N10 -172°; N13-C14-O15-C16 -116°; C14-O15-C16-N17 10° | 0.0 |
| 2 | O1-C2-N3-C4 2°; C2-N3-C4-N5 -176°; O1-C2-C9-N10 168°; N13-C14-O15-C16 119°; C14-O15-C16-N17 -10° | 0.1 |
| 3 | O1-C2-N3-C4 0°; C2-N3-C4-N5 178°; O1-C2-C9-N10 -176°; N13-C14-O15-C16 -112°; C14-O15-C16-N17 8° | 0.8 |
| 4 | O1-C2-N3-C4 -1°; C2-N3-C4-N5 -22°; O1-C2-C9-N10 -164°; N13-C14-O15-C16 -120°; C14-O15-C16-N17 9° | 5.0 |
| 5 | O1-C2-N3-C4 -2°; C2-N3-C4-N5 -12°; O1-C2-C9-N10 -164°; N13-C14-O15-C16 -122°; C14-O15-C16-N17 12° | 6.6 |